Geometry and vibrations of Oc1cncnc1C[C@@H](/C=C/c1ncsn1)Cc1cnns1, C13H12N6OS2 (computed, gas phase, Å, at the energy minimum)

34
C13H12N6OS2
O 3.176 -1.083 0.707
C 2.179 -1.993 0.890
C 2.256 -3.312 0.477
N 1.258 -4.175 0.672
C 0.186 -3.690 1.289
N 0.011 -2.440 1.723
C 1.007 -1.577 1.526
C 0.819 -0.156 1.955
C 0.568 0.774 0.755
C -0.621 0.324 -0.032
C -0.573 -0.007 -1.325
C -1.741 -0.450 -2.077
N -2.982 -0.518 -1.489
C -3.832 -0.949 -2.379
S -3.099 -1.253 -3.889
N -1.617 -0.801 -3.343
C 0.373 2.212 1.263
C 0.206 3.195 0.150
C -0.913 3.903 -0.203
N -0.769 4.696 -1.303
N 0.398 4.645 -1.835
S 1.406 3.587 -0.981
H 3.921 -1.510 0.275
H 3.142 -3.685 -0.027
H -0.632 -4.377 1.457
H 1.705 0.193 2.489
H -0.035 -0.124 2.632
H 1.449 0.752 0.109
H -1.571 0.261 0.491
H 0.354 0.035 -1.882
H -4.882 -1.097 -2.182
H -0.514 2.254 1.899
H 1.228 2.490 1.882
H -1.863 3.877 0.306

Harmonic vibrations (cm^-1): 15, 17, 19, 28, 34, 41, 84, 90, 97, 118, 158, 185, 259, 272, 290, 310, 315, 335, 345, 362, 446, 451, 484, 501, 512, 527, 561, 581, 610, 629, 646, 656, 689, 732, 742, 752, 775, 801, 835, 852, 858, 870, 876, 889, 896, 905, 915, 920, 967, 980, 1000, 1037, 1063, 1118, 1121, 1134, 1156, 1173, 1186, 1221, 1246, 1259, 1270, 1282, 1293, 1297, 1306, 1319, 1330, 1344, 1346, 1364, 1371, 1387, 1440, 1440, 1476, 1488, 1508, 1510, 1532, 1616, 1637, 1712, 3037, 3047, 3053, 3087, 3109, 3142, 3152, 3182, 3201, 3231, 3238, 3825
Zero-point energy: 649.1 kJ/mol
Entropy at 298.15 K (vibrations below 60 cm^-1 counted as 60): 612.3 J/(mol K)
Rotational constants (GHz): 0.239, 0.194, 0.122